## Calculated conformers (gas phase, atoms numbered as in the SMILES, hydrogens last, ±0.4 kJ/mol)

### C=CC[C@@H](C=O)P(C)C

| conformer | shape | relative energy (kJ/mol) |
| --- | --- | --- |
| 1 | C1-C2-C3-C4 3°; C2-C3-C4-C5 66°; C3-C4-C5-O6 -150°; C3-C4-P7-C8 176° | 0.0 |
| 2 | C1-C2-C3-C4 115°; C2-C3-C4-C5 67°; C3-C4-C5-O6 27°; C3-C4-P7-C8 -170° | 0.1 |
| 3 | C1-C2-C3-C4 115°; C2-C3-C4-C5 69°; C3-C4-C5-O6 17°; C3-C4-P7-C8 -42° | 2.0 |
| 4 | C1-C2-C3-C4 -2°; C2-C3-C4-C5 74°; C3-C4-C5-O6 33°; C3-C4-P7-C8 -67° | 2.5 |
| 5 | C1-C2-C3-C4 -118°; C2-C3-C4-C5 167°; C3-C4-C5-O6 24°; C3-C4-P7-C8 -179° | 4.1 |

### C#CC[C@@H](C=C)O/C=C/c1ccncc1

| conformer | shape | relative energy (kJ/mol) |
| --- | --- | --- |
| 1 | C2-C3-C4-C5 62°; C3-C4-C5-C6 115°; C3-C4-O7-C8 155°; C4-O7-C8-C9 9°; C8-C9-C10-C11 -161° | 0.0 |
| 2 | C2-C3-C4-C5 171°; C3-C4-C5-C6 113°; C3-C4-O7-C8 155°; C4-O7-C8-C9 10°; C8-C9-C10-C11 20° | 2.0 |
| 3 | C2-C3-C4-C5 66°; C3-C4-C5-C6 -120°; C3-C4-O7-C8 172°; C4-O7-C8-C9 -171°; C8-C9-C10-C11 16° | 2.6 |
| 4 | C2-C3-C4-C5 66°; C3-C4-C5-C6 -120°; C3-C4-O7-C8 169°; C4-O7-C8-C9 172°; C8-C9-C10-C11 170° | 2.8 |
| 5 | C2-C3-C4-C5 75°; C3-C4-C5-C6 -109°; C3-C4-O7-C8 78°; C4-O7-C8-C9 1°; C8-C9-C10-C11 15° | 3.5 |

### C#CC[C@@H](C=C)O/C=C\c1ccncc1

| conformer | shape | relative energy (kJ/mol) |
| --- | --- | --- |
| 1 | C2-C3-C4-C5 62°; C3-C4-C5-C6 113°; C3-C4-O7-C8 159°; C4-O7-C8-C9 167°; C8-C9-C10-C11 2° | 0.0 |
| 2 | C2-C3-C4-C5 66°; C3-C4-C5-C6 -119°; C3-C4-O7-C8 168°; C4-O7-C8-C9 172°; C8-C9-C10-C11 2° | 1.7 |
| 3 | C2-C3-C4-C5 179°; C3-C4-C5-C6 -119°; C3-C4-O7-C8 171°; C4-O7-C8-C9 -171°; C8-C9-C10-C11 8° | 1.9 |
| 4 | C2-C3-C4-C5 66°; C3-C4-C5-C6 126°; C3-C4-O7-C8 81°; C4-O7-C8-C9 -169°; C8-C9-C10-C11 -179° | 2.2 |
| 5 | C2-C3-C4-C5 -64°; C3-C4-C5-C6 113°; C3-C4-O7-C8 160°; C4-O7-C8-C9 167°; C8-C9-C10-C11 -2° | 2.8 |

### Cc1ccc([C@@H]2CC[C@@H](S(C)(=O)=O)C2=O)cc1

| conformer | shape | relative energy (kJ/mol) |
| --- | --- | --- |
| 1 | C4-C5-C6-C7 -110°; C8-C9-S10-C11 -176° | 0.0 |
| 2 | C4-C5-C6-C7 6°; C8-C9-S10-C11 -177° | 1.1 |
| 3 | C4-C5-C6-C7 91°; C8-C9-S10-C11 -178° | 4.8 |
| 4 | C4-C5-C6-C7 83°; C8-C9-S10-C11 -177° | 5.0 |